## Electron affinities of radicals (computed, gas phase, 298.15 K, ±0.5 kcal/mol)

radical: anion, electron affinity (kcal/mol)
CC(=O)c1nc(C[NH])co1: CC(=O)c1nc(C[NH-])co1, 32.1
[CH2]C(=O)c1nc(C)co1: [CH2-]C(=O)c1nc(C)co1, 49.6
[CH2]C(=O)c1coc(S)n1: [CH2-]C(=O)c1coc(S)n1, 49.8
[CH2]C(=O)c1nc(C(C)(C)C)co1: [CH2-]C(=O)c1nc(C(C)(C)C)co1, 50.4
[CH2]C(=O)c1nc(C2CC2)co1: [CH2-]C(=O)c1nc(C2CC2)co1, 52.4
[CH2]C(=O)c1nc(CN)co1: [CH2-]C(=O)c1nc(CN)co1, 52.4
[CH2]C(=O)c1nc(C(N)=O)co1: [CH2-]C(=O)c1nc(C(N)=O)co1, 58.0
[CH2]C(=O)c1nc(C(F)(F)F)co1: [CH2-]C(=O)c1nc(C(F)(F)F)co1, 58.7
[CH2]C(=O)c1nc(C(=O)O)co1: [CH2-]C(=O)c1nc(C(=O)O)co1, 63.1
CC(=O)c1coc([S])n1: CC(=O)c1coc([S-])n1, 71.5
CC(=O)c1nc(C([NH])=O)co1: CC(=O)c1nc(C([NH-])=O)co1, 76.9
CC(=O)c1nc(C([O])=O)co1: CC(=O)c1nc(C(=O)[O-])co1, 91.6